# Calculated bond lengths and angles of CS(=O)(=O)[C@]12OCC[C@@H]1CNO2 (isolated molecules, atoms numbered as in the SMILES, hydrogens last)

| bond | length (Å) |
| --- | --- |
| C1-S2 | 1.765 |
| S2=O3 | 1.441 |
| S2=O4 | 1.438 |
| S2-C5 | 1.860 |
| C5-O6 | 1.380 |
| O6-C7 | 1.470 |
| C7-C8 | 1.553 |
| C8-C9 | 1.514 |
| C9-C10 | 1.506 |
| C10-N11 | 1.509 |
| N11-O12 | 1.496 |
| C9-C5 | 1.501 |
| O12-C5 | 1.387 |
| C1-H13 | 1.085 |
| C1-H14 | 1.088 |
| C1-H15 | 1.086 |
| C7-H16 | 1.086 |
| C7-H17 | 1.087 |
| C8-H18 | 1.086 |
| C8-H19 | 1.087 |
| C9-H20 | 1.095 |
| C10-H21 | 1.086 |
| C10-H22 | 1.089 |
| N11-H23 | 1.016 |

| angle | value (degrees) |
| --- | --- |
| C1-S2-O3 | 108.3 |
| C1-S2-O4 | 108.7 |
| C1-S2-C5 | 100.0 |
| O3-S2-O4 | 119.2 |
| O3-S2-C5 | 109.6 |
| O4-S2-C5 | 109.4 |
| S2-C5-O6 | 105.9 |
| S2-C5-C9 | 117.9 |
| S2-C5-O12 | 106.3 |
| O6-C5-C9 | 105.5 |
| O6-C5-O12 | 117.7 |
| C9-C5-O12 | 104.3 |
| C5-O6-C7 | 106.0 |
| O6-C7-C8 | 108.0 |